Computed geometry (gas phase, Å, at the energy minimum):

17
C6H8O3
C 0.0163 0.5220 1.2545
H 1.7963 0.0995 -2.6372
H 2.2115 -1.3869 -0.6469
H 0.8880 1.2891 -1.5553
H 2.1937 0.2936 1.3033
O -1.3282 1.7241 -0.2278
C 1.2551 0.2834 -1.7196
O 0.4115 -0.7849 1.6749
C -2.1752 -0.4517 0.3123
H 0.0549 1.2830 2.0274
C -1.1821 0.6679 0.3485
H -1.6725 -1.3990 0.1413
H -2.6671 -0.5101 1.2852
C 1.4943 -0.5783 -0.5597
H -2.9123 -0.2562 -0.4598
O 0.3276 -0.7440 -1.3549
C 1.2882 -0.0516 0.8140
SMILES: CC(=O)[C@H]1O[C@H]1[C@@H]1CO1

17
C6H8O3
C -0.8784 -0.6178 0.4121
O -1.1625 0.6725 -0.1414
C 0.2742 -0.3428 -1.8611
H 0.4213 1.1403 2.1614
C -0.6696 -0.6927 1.8942
H 1.0436 0.3764 -3.7952
O -0.7378 -1.7700 2.4421
H 1.7437 1.2294 -2.3238
H -1.2767 1.2299 2.5680
C 1.2020 0.3826 -2.7254
H 0.9553 0.5484 0.0064
H -0.1600 0.3671 3.6603
H -1.4422 -1.4430 -0.0067
C -0.3964 0.5904 2.6256
O 1.5582 -0.8825 -2.1603
C 0.0903 0.0758 -0.4487
H -0.5651 -0.8639 -2.3076
SMILES: CC(=O)[C@H]1O[C@@H]1[C@H]1CO1

29
C12H16S
C -1.7136 0.8730 -0.6710
C -1.4271 1.5357 -1.7918
H -3.3824 -1.9424 -1.4532
H -2.5741 1.1558 -0.0737
H -0.0708 -2.8746 -0.0038
C 5.3658 2.2501 0.3947
H -1.7516 -4.3750 -1.0971
H 2.4114 3.5037 0.4458
C 2.9117 2.9094 1.2111
H -2.5489 -1.2790 0.7990
H -0.5674 1.2700 -2.3935
H 0.4751 2.1600 0.2486
H -0.1028 -0.5109 -0.8463
S -0.1470 0.1482 1.4592
H 6.3406 1.9822 0.0720
C -1.0723 -2.8399 0.4264
H -1.7105 -2.0564 -2.0340
C 2.0865 1.6928 1.5280
H -2.0445 2.3525 -2.1365
C -2.1012 -3.5508 -0.4805
H 2.4982 0.9903 2.2426
H -1.0183 -3.1265 1.4735
C -2.3630 -2.1944 -1.1709
C 4.2596 2.5596 0.7587
C -1.7622 -1.5034 0.0741
C 0.8894 1.4745 0.9806
H -2.9697 -3.8764 0.0897
H 2.9983 3.5414 2.0983
C -0.9092 -0.2697 -0.1498
SMILES: C#CC/C=C/S[C@H](C=C)C1CCC1

39
C13H18BrN3O4
C 0.0513 -2.2500 3.0300
C -0.3903 1.9796 -2.4225
C 1.5031 -0.2159 -1.6013
H 3.0668 -1.6386 -1.8134
H 1.5025 -2.3743 -1.3868
C 2.1615 -1.5226 -1.2276
H -2.8393 1.2408 -1.3768
O 1.3202 0.0808 2.3394
C 0.3803 0.3468 1.6329
C -2.1293 0.4271 -1.5041
O -0.7256 -0.4061 1.5140
H 0.9857 -1.9416 3.4513
C 0.3046 1.5786 0.7865
N -0.2978 1.3356 -3.7251
O 2.1202 0.6950 -2.1247
H 2.4264 -1.4899 -0.1698
C -0.8052 -1.6296 2.1504
Br -0.1832 4.4557 1.1863
H -1.2211 2.6847 -2.4247
H -2.3159 -4.4836 2.7818
H -0.5116 1.9979 -4.4564
H 0.6557 1.0293 -3.8697
H 0.5082 2.5251 -2.1441
N 0.1795 -0.1563 -1.2709
C 1.6341 2.2494 0.5006
N -0.5310 -3.4557 3.3316
O -0.7604 1.7004 -0.0711
H -2.3387 -0.3298 -0.7489
H 0.9871 2.7165 2.5701
H -2.2288 0.0062 -2.5017
H -0.1355 -4.1306 3.9570
C -1.9198 -2.4716 1.9159
H -2.7637 -2.2576 1.2843
C 0.7337 2.8299 1.5284
H 1.6988 2.7524 -0.4499
C -1.7146 -3.6005 2.6686
H -0.2080 -0.9876 -0.8577
H 2.5245 1.7441 0.8429
C -0.7246 0.9659 -1.3251
SMILES: CC(=O)N[C@](C)(CN)O[C@@]1(C(=O)Oc2cc[nH]c2)C[C@H]1Br